Molecules in contact, calculated (gas phase, best geometry found, against the relaxed molecules far apart, from a machine-learned potential, ±0.1 kcal/mol):

pair: binding energy (kcal/mol)
carbon dioxide, O=C=O with hydrogen, [H][H]: 0.6
dimethyl sulfide, CSC with acetylene, C#C: 3.4
N-methylacetamide, CNC(C)=O with cyclopentadiene, C1=CCC=C1: 5.1
methylammonium, C[NH3+] with phenol, Oc1ccccc1: 19.3